**Calculated reaction energies (isolated molecules, 298.15 K, machine-learned potential, ±1.2 kcal/mol)**

| reaction | type | reaction enthalpy (kcal/mol) | Gibbs energy of reaction (kcal/mol) |
| --- | --- | --- | --- |
| CNC(Nc1cnc(N=Nc2nccs2)cn1)C1CCNCC1 + O[N+](=O)[O-] = CNC(Nc1ncc(N=Nc2nccs2)nc1[N+](=O)[O-])C1CCNCC1 + O | nitration of the aromatic ring with nitric acid | -32.2 | -30.2 |
| CNC(Nc1cnc(N=Nc2nccs2)cn1)C1CCNCC1 + O[N+](=O)[O-] = CNC(Nc1cnc(N=Nc2ncc([N+](=O)[O-])s2)cn1)C1CCNCC1 + O | nitration of the aromatic ring with nitric acid | -25.6 | -23.8 |
| CNC(Nc1cnc(N=Nc2nccs2)cn1)C1CCNCC1 + C = CC1CCNCC1 + CNCNc1cnc(N=Nc2nccs2)cn1 | exchange of groups with methane | 5.0 | 1.6 |
| CNC(Nc1cnc(N=Nc2nccs2)cn1)C1CCNCC1 + ClCl = CNC(Nc1ncc(N=Nc2nccs2)nc1Cl)C1CCNCC1 + Cl | chlorination of the aromatic ring | -29.3 | -28.8 |
| CNC(Nc1cnc(N=Nc2nccs2)cn1)C1CCNCC1 + ClCl = CNC(Nc1cnc(N=Nc2nccs2)c(Cl)n1)C1CCNCC1 + Cl | chlorination of the aromatic ring | -27.5 | -27.0 |
| CNC(Nc1cnc(N=Nc2nccs2)cn1)C1CCNCC1 + ClCl = CNC(Nc1cnc(N=Nc2nccs2)cn1)C1(Cl)CCNCC1 + Cl | chlorination of a saturated carbon | -33.8 | -32.8 |